## Binding of pairs of molecules (calculated, gas phase, best geometry found, against the relaxed molecules far apart, ±0.004 eV)

pair: energy gained on contact (eV)
CC(=O)O (acetic acid) with C1CCCC1 (cyclopentane): 0.121
COC (dimethyl ether) with CP (methylphosphine): 0.146
CNOC(C)=O with CF (fluoromethane): 0.174
[SiH3]CC=S with C#N (hydrogen cyanide): 0.192
[C-]#[N+]CC#C with Clc1ccccc1 (chlorobenzene): 0.202
O=C=CC(F)F with N (ammonia): 0.214
C=C[C@@H](O)S with CNC(C)=O (N-methylacetamide): 0.238
[SiH3]C(Cl)Cl with COC (dimethyl ether): 0.241
O=C(O)CCBr with Cl (hydrogen chloride): 0.255
CC(=O)NCP with CO (methanol): 0.349
O[C@@H]1CCO1 with CC#N (acetonitrile): 0.360
CS[C@@H]1C[N@@]1[SiH3] with NC=O (formamide): 0.391